Conformers of CS(=O)(=O)[C@@H]1CCC[C@@H](OC(F)(F)F)C[C@]1(NN)C(=O)O (computed, gas phase, atoms numbered as in the SMILES, hydrogens last, machine-learned potential, ±0.1 kcal/mol):

conformer: shape, relative energy (kcal/mol)
1: C1-S2-C5-C6 45°; C8-C9-O10-C11 -123°; C9-O10-C11-F12 62°; C15-C16-N17-N18 -53°; C16-N17-N18-H36 -91°; hydrogen bond N17-H···O4 2.28 Å, 0.00
2: C1-S2-C5-C6 -177°; C8-C9-O10-C11 -128°; C9-O10-C11-F12 64°; C15-C16-N17-N18 -57°; C16-N17-N18-H36 -75°; hydrogen bond N18-H···O20 2.28 Å, 0.15
3: C1-S2-C5-C6 40°; C8-C9-O10-C11 -122°; C9-O10-C11-F12 61°; C15-C16-N17-N18 52°; C16-N17-N18-H36 -77°; hydrogen bond N17-H···O3 1.93 Å, 0.20
4: C1-S2-C5-C6 72°; C8-C9-O10-C11 -162°; C9-O10-C11-F12 166°; C15-C16-N17-N18 -157°; C16-N17-N18-H36 -104°; hydrogen bond N18-H···O4 2.07 Å, 2.27
5: C1-S2-C5-C6 50°; C8-C9-O10-C11 -130°; C9-O10-C11-F12 -178°; C15-C16-N17-N18 -153°; C16-N17-N18-H36 -170°; hydrogen bond N18-H···O4 1.96 Å, 2.67